## Calculated effects of one substituent (gas phase, 298.15 K, from a machine-learned potential, ±0.6 kcal/mol)

### Bond dissociation enthalpy

| substituent | molecule | product | bond dissociation enthalpy (kcal/mol) |
| --- | --- | --- | --- |
| tert-butyl | CC(C)(C)CC(O)CCl | CC(C)(C)C[CH]CCl + [OH] | 94.0 |
| mercapto | OC(CS)CCl | [OH] + SC[CH]CCl | 95.1 |
| phenyl | OC(CCl)Cc1ccccc1 | [OH] + ClC[CH]Cc1ccccc1 | 95.6 |
| hydroxymethyl | OCCC(O)CCl | OCC[CH]CCl + [OH] | 96.0 |
| methoxycarbonyl | COC(=O)CC(O)CCl | COC(=O)C[CH]CCl + [OH] | 96.9 |

| substituent | molecule | product | bond dissociation enthalpy (kcal/mol) |
| --- | --- | --- | --- |
| chloro | ClCCCc1ccc(Cl)cc1 | ClC[CH]Cc1ccc(Cl)cc1 + [H] | 98.6 |
| H | CCCc1ccc(Cl)cc1 | C[CH]Cc1ccc(Cl)cc1 + [H] | 99.1 |
| 4-chlorophenyl | Clc1ccc(CCCc2ccc(Cl)cc2)cc1 | Clc1ccc(C[CH]Cc2ccc(Cl)cc2)cc1 + [H] | 99.2 |
| methyl | CCCCc1ccc(Cl)cc1 | CC[CH]Cc1ccc(Cl)cc1 + [H] | 99.4 |
| cyclopropyl | Clc1ccc(CCCC2CC2)cc1 | Clc1ccc(C[CH]CC2CC2)cc1 + [H] | 99.4 |

### Proton affinity

| substituent | molecule | product | proton affinity (kcal/mol) |
| --- | --- | --- | --- |
| nitro | C=CCC(N)C[N+](=O)[O-] | C=CCC([NH3+])C[N+](=O)[O-] | 218.4 |
| methyl | C=CCC(N)CC | C=CCC([NH3+])CC | 224.8 |
| formyl | C=CCC(N)CC=O | C=CCC([NH3+])CC=O | 227.1 |
| benzyl | C=CCC(N)CCc1ccccc1 | C=CCC([NH3+])CCc1ccccc1 | 231.5 |
| dimethylamino | C=CCC(N)CN(C)C | C=CCC([NH3+])CN(C)C | 232.5 |